# Calculated heats of reaction (gas phase, 298.15 K, ±0.6 kcal/mol)

reaction,type,heat of reaction (kcal/mol),ΔG (kcal/mol),log10 K
CSc1nc(N(C)C)co1 + OO = CN(C)c1coc(S(C)=O)n1 + O,oxidation of the sulfur atom with hydrogen peroxide,-43.5,-42.1,30.9
CSc1nc(N(C)C)co1 + ClCl = CSc1nc(N(C)C)c(Cl)o1 + Cl,chlorination of the aromatic ring,-23.2,-22.8,16.7
CSc1nc(O)co1 + ClCl = Oc1coc(SCCl)n1 + Cl,chlorination of a saturated carbon,-24.8,-24.1,17.7
CSc1nc(O)co1 + ClCl = CSc1nc(O)c(Cl)o1 + Cl,chlorination of the aromatic ring,-24.3,-24.0,17.6
CSc1nc(S)co1 + ClCl = Sc1coc(SCCl)n1 + Cl,chlorination of a saturated carbon,-24.7,-24.0,17.6
CSc1nc(S)co1 + O[N+](=O)[O-] = CSc1nc(S)c([N+](=O)[O-])o1 + O,nitration of the aromatic ring with nitric acid,-25.7,-23.7,17.4
Cc1coc(-c2ccccc2)n1 + O[N+](=O)[O-] = Cc1nc(-c2ccccc2)oc1[N+](=O)[O-] + O,nitration of the aromatic ring with nitric acid,-24.8,-23.9,17.5
Cc1coc(C(=O)O)n1 + ClCl = O=C(O)c1nc(CCl)co1 + Cl,chlorination of a saturated carbon,-24.5,-24.1,17.6
Cc1coc(C(=O)O)n1 + C = Cc1coc(C)n1 + O=CO,exchange of groups with methane,1.6,-0.9,0.6
Cc1coc(C(C)(C)C)n1 + ClCl = Cc1coc(C(C)(C)CCl)n1 + Cl,chlorination of a saturated carbon,-28.1,-27.5,20.2
Cc1coc(C(C)(C)C)n1 + ClCl = CC(C)(C)c1nc(CCl)co1 + Cl,chlorination of a saturated carbon,-25.9,-25.3,18.6
Cc1coc(C(C)C)n1 + C = CCC + Cc1coc(C)n1,exchange of groups with methane,3.5,1.5,-1.1
Cc1coc(C(C)C)n1 + ClCl = Cc1coc(C(C)(C)Cl)n1 + Cl,chlorination of a saturated carbon,-30.2,-29.2,21.4
Cc1coc(C)n1 + O[N+](=O)[O-] = Cc1nc(C)c([N+](=O)[O-])o1 + O,nitration of the aromatic ring with nitric acid,-24.7,-23.9,17.5
Cc1coc(C)n1 + ClCl = Cc1nc(C)c(Cl)o1 + Cl,chlorination of the aromatic ring,-26.2,-25.9,19.0